# Calculated reaction enthalpies from bond strengths (isolated molecules, 298.15 K, bond dissociation enthalpies in kJ/mol, machine-learned potential, ±1.8 kJ/mol)

CCCOCO + hydrogen bromide, Br → bromoethane, CCBr + COCO; broken C-C in CCCOCO 364, Br-H in hydrogen bromide, Br 365; formed C-Br in bromoethane, CCBr 296, C-H in COCO 406; ΔH 729 - 702 = 27 kJ/mol